# Electron affinities of radicals (computed, gas phase, 298.15 K, from a machine-learned potential, ±0.6 kcal/mol)

radical                          anion                             electron affinity (kcal/mol)
[CH2]C(=O)NCC(=O)N=Cc1ccc(F)cc1  [CH2-]C(=O)NCC(=O)N=Cc1ccc(F)cc1  42.8
[CH2]C(=O)NCC(=O)N=C[Si](C)(C)C  [CH2-]C(=O)NCC(=O)N=C[Si](C)(C)C  48.2
CC(=O)O[CH]C(=O)N=Cc1ccc(N)cc1   CC(=O)O[CH-]C(=O)N=Cc1ccc(N)cc1   49.1
CC(=O)N[CH]C(=O)N=C[Si](C)(C)C   CC(=O)N[CH-]C(=O)N=C[Si](C)(C)C   49.9
[CH2]C(=O)OCC(=O)N=Cc1ccc(N)cc1  [CH2-]C(=O)OCC(=O)N=Cc1ccc(N)cc1  50.2
CC(=O)N[CH]C(=O)N=Cc1ccc(F)cc1   CC(=O)N[CH-]C(=O)N=Cc1ccc(F)cc1   52.0
[CH2]C(=O)OCC(=O)N=COC(F)(F)F    [CH2-]C(=O)OCC(=O)N=COC(F)(F)F    58.6
CC(=O)O[CH]C(=O)N=COC(F)(F)F     CC(=O)O[CH-]C(=O)N=COC(F)(F)F     59.7
CC(=O)OCC(=O)N=Cc1ccc([NH])cc1   CC(=O)OCC(=O)N=Cc1ccc([NH-])cc1   66.5
CC(=O)[N]CC(=O)N=C[Si](C)(C)C    CC(=O)[N-]CC(=O)N=C[Si](C)(C)C    72.2
CC(=O)[N]CC(=O)N=Cc1ccc(F)cc1    CC(=O)[N-]CC(=O)N=Cc1ccc(F)cc1    74.2